# Isomers of C11H12N2O2S (calculated, gas phase, 298.15 K, machine-learned potential, ±3 kJ/mol)

isomer,relative enthalpy (kJ/mol)
CS(=O)(=O)c1ccc2ccc(CN)nc2c1,0
CS(=O)(=O)c1ccc(-c2ccc(N)cc2)[nH]1,2
CS(=O)(=O)c1ccc2ccc(CN)cc2n1,10
CS(=O)(=O)c1ccc2nc(C3CC3)[nH]c2c1,40
CS(=O)(=O)c1cc(Cc2ccccc2)[nH]n1,67
CS(=O)(=O)c1nc2ccc(C3CC3)cc2[nH]1,76